# Enthalpies of homolysis, calculated (isolated molecules, 298.15 K, ±0.6 kcal/mol)

## CSCNS(=O)(=O)c1cccc(SC)c1

bond: radicals formed; enthalpy of homolysis (kcal/mol)
C-H: CSCNS(=O)(=O)c1[c]ccc(SC)c1 + hydrogen atom ([H]); 114.9
C-H: CSCNS(=O)(=O)c1[c]c(SC)ccc1 + hydrogen atom ([H]); 113.8
C-H: CSCNS(=O)(=O)c1c[c]cc(SC)c1 + hydrogen atom ([H]); 113.1
C-H: CSCNS(=O)(=O)c1cc[c]c(SC)c1 + hydrogen atom ([H]); 113.1
N-H: CSC[N]S(=O)(=O)c1cccc(SC)c1 + hydrogen atom ([H]); 104.5
C-H: [CH2]SCNS(=O)(=O)c1cccc(SC)c1 + hydrogen atom ([H]); 95.4
C-H: [CH2]Sc1cccc(S(=O)(=O)NCSC)c1 + hydrogen atom ([H]); 94.6
C-H: CS[CH]NS(=O)(=O)c1cccc(SC)c1 + hydrogen atom ([H]); 92.3
C-S: CSCNS(=O)(=O)c1c[c]ccc1 + C[S]; 87.2
C-S: CSCN[S](=O)=O + CSc1c[c]ccc1; 85.6
C-N: [CH2]SC + CSc1cccc(S([NH])(=O)=O)c1; 82.5
C-S: methyl radical ([CH3]) + CSc1cccc(S(=O)(=O)NC[S])c1; 75.6
N-S: CSC[NH] + CSc1cccc([S](=O)=O)c1; 74.0
C-S: CSCNS(=O)(=O)c1cccc([S])c1 + methyl radical ([CH3]); 69.3
C-S: C[S] + [CH2]NS(=O)(=O)c1cccc(SC)c1; 68.9

## Nc1ccc2cccnc2c1

C-H: Nc1[c]c2ncccc2cc1 + hydrogen atom ([H]); 115.8
C-H: Nc1ccc2c[c]cnc2c1 + hydrogen atom ([H]); 113.5
C-H: Nc1[c]cc2cccnc2c1 + hydrogen atom ([H]); 113.3
C-H: Nc1c[c]c2cccnc2c1 + hydrogen atom ([H]); 112.8
C-H: Nc1ccc2[c]ccnc2c1 + hydrogen atom ([H]); 112.1
C-H: Nc1ccc2cc[c]nc2c1 + hydrogen atom ([H]); 105.8
C-N: amino radical ([NH2]) + [c]1ccc2cccnc2c1; 105.0
N-H: [NH]c1ccc2cccnc2c1 + hydrogen atom ([H]); 90.9

## CSC1CC(Cl)OC1=O

C-H: CSC1[CH]C(Cl)OC1=O + hydrogen atom ([H]); 98.8
C-H: CSC1C[C](Cl)OC1=O + hydrogen atom ([H]); 97.3
C-H: [CH2]SC1CC(Cl)OC1=O + hydrogen atom ([H]); 95.3
C-H: CS[C]1CC(Cl)OC1=O + hydrogen atom ([H]); 83.9
C-Cl: CSC1C[CH]OC1=O + chlorine atom ([Cl]); 82.8
C-S: methyl radical ([CH3]) + O=C1OC(Cl)CC1[S]; 76.4
C-S: C[S] + O=C1[CH]CC(Cl)O1; 67.1

## N#Cc1ccc(C=Cc2ccccc2)cc1

C-C: [C]#N + [c]1ccc(C=Cc2ccccc2)cc1; 134.4
C-C: N#Cc1cc[c]cc1 + [CH]=Cc1ccccc1; 117.9
C-C: [CH]=Cc1ccc(C#N)cc1 + phenyl radical ([c]1ccccc1); 117.2
C-H: N#Cc1[c]cc(C=Cc2ccccc2)cc1 + hydrogen atom ([H]); 114.3
C-H: N#Cc1ccc(C=Cc2cc[c]cc2)cc1 + hydrogen atom ([H]); 113.1
C-H: N#Cc1ccc(C=Cc2[c]cccc2)cc1 + hydrogen atom ([H]); 112.9
C-H: N#Cc1ccc(C=Cc2c[c]ccc2)cc1 + hydrogen atom ([H]); 112.7
C-H: N#Cc1c[c]c(C=Cc2ccccc2)cc1 + hydrogen atom ([H]); 112.5
C-H: N#Cc1ccc(C=[C]c2ccccc2)cc1 + hydrogen atom ([H]); 103.7
C-H: N#Cc1ccc([C]=Cc2ccccc2)cc1 + hydrogen atom ([H]); 102.9